Enthalpies of isomers, computed (gas phase, 298.15 K)

C6H11NO (±0.008 eV)

isomer: ΔH relative to the lowest isomer listed (eV)
C/C=N/CCC(C)=O: 0.000
C/C=N\CCC(C)=O: 0.125

C5H8O3S (±0.008 eV)

O=C(O)C/C=C/[C@H](O)S: 0.000
O=C(O)C/C=C\[C@H](O)S: 0.078

C6H13NO (±0.016 eV)

CC(C)C/N=C/CO: 0.000
CC[C@H]1N[C@@H]1CCO: 0.527
CO[C@H]1CC[C@@H]1CN: 0.780
CN[C@@H]1C[C@H](OC)C1: 1.017
ONCC1CCCC1: 1.068

C15H25N3O3 (±0.013 eV)

Cc1ccc(CO[C@H]2CC[C@@H](OCO)C[C@@H]2N(C)C)nn1: 0.000
Cc1ccc(CO[C@H]2CC[C@@H](OCO)C[C@H]2N(C)C)nn1: 0.006
Cc1ccc(CO[C@H]2CC[C@H](OCO)C[C@@H]2N(C)C)nn1: 0.058
Cc1ccc(CO[C@H]2CC[C@H](OCO)C[C@H]2N(C)C)nn1: 0.089